# Enthalpies of homolysis of CC(=O)c1cccc(C(=O)CBr)c1, computed (isolated molecules, 298.15 K, ±0.6 kcal/mol)

bond	radicals formed	enthalpy of homolysis (kcal/mol)
C-H	CC(=O)c1c[c]cc(C(=O)CBr)c1 + hydrogen atom ([H])	113.1
C-H	CC(=O)c1[c]ccc(C(=O)CBr)c1 + hydrogen atom ([H])	112.2
C-H	CC(=O)c1cc[c]c(C(=O)CBr)c1 + hydrogen atom ([H])	112.2
C-H	CC(=O)c1[c]c(C(=O)CBr)ccc1 + hydrogen atom ([H])	111.0
C-C	acetyl radical (C[C]=O) + O=C(CBr)c1c[c]ccc1	98.0
C-C	CC(=O)c1c[c]ccc1 + O=[C]CBr	97.2
C-H	[CH2]C(=O)c1cccc(C(=O)CBr)c1 + hydrogen atom ([H])	96.5
C-H	CC(=O)c1cccc(C(=O)[CH]Br)c1 + hydrogen atom ([H])	91.8
C-C	methyl radical ([CH3]) + O=[C]c1cccc(C(=O)CBr)c1	85.7
C-C	CC(=O)c1cccc([C]=O)c1 + [CH2]Br	81.6
C-Br	[CH2]C(=O)c1cccc(C(C)=O)c1 + bromine atom ([Br])	62.4